Relaxed molecules: calculated positions (Å); atoms in the order of the SMILES, hydrogens last

C=CC/C=C/[C@@H](OC=C)C(F)F

Double bonds: C1=C2, C4=C5, C8=C9

Angles: C1–C2–C3 124°, C2–C3–C4 111°, C3–C4–C5 125°, C4–C5–C6 124°, C5–C6–O7 112°, C5–C6–C10 112°, O7–C6–C10 104°, C6–O7–C8 118°, O7–C8–C9 128°, C6–C10–F11 109°, C6–C10–F12 110°, F11–C10–F12 107°

C6 [C@@H]: H20, O7, C10 clockwise seen from C5
C4=C5 E: C3 and C6 on opposite sides

atom x y z
C1 -2.76 3.01 -0.22
C2 -2.09 2.03 0.40
C3 -2.21 0.58 0.05
C4 -0.89 0.03 -0.42
C5 -0.20 -0.92 0.20
C6 1.11 -1.44 -0.28
O7 2.09 -1.45 0.75
C8 2.70 -0.28 1.05
C9 2.49 0.92 0.51
C10 1.02 -2.89 -0.71
F11 0.06 -3.02 -1.67
F12 2.19 -3.29 -1.26
H13 -3.45 2.80 -1.03
H14 -2.63 4.04 0.07
H15 -1.41 2.28 1.20
H16 -2.96 0.46 -0.74
H17 -2.54 0.01 0.92
H18 -0.48 0.48 -1.33
H19 -0.58 -1.36 1.12
H20 1.47 -0.87 -1.15
H21 3.43 -0.43 1.82
H22 1.75 1.12 -0.25
H23 3.09 1.75 0.86
H24 0.78 -3.56 0.11

C=C[C@@H](O)S/C=C\c1ccc(F)cc1

Double bonds: C1=C2, C6=C7
Aromatic bonds: C8:C9, C8:C14, C9:C10, C10:C11, C11:C13, C13:C14

Angles: C1–C2–C3 125°, C2–C3–O4 110°, C2–C3–S5 112°, O4–C3–S5 112°, C3–S5–C6 99°, S5–C6–C7 127°, C6–C7–C8 129°, C7–C8–C9 118°, C7–C8–C14 124°, C9–C8–C14 118°, C8–C9–C10 121°, C9–C10–C11 119°, C10–C11–F12 119°, C10–C11–C13 122°, F12–C11–C13 119°, C11–C13–C14 119°, C8–C14–C13 121°

C3 [C@@H]: H18, O4, S5 clockwise seen from C2
C6=C7 Z: S5 and C8 on the same side

atom x y z
C1 1.32 -0.49 4.30
C2 1.22 0.60 3.55
C3 1.98 0.83 2.29
O4 2.88 -0.23 2.08
S5 0.86 1.09 0.86
C6 0.04 -0.46 0.87
C7 -0.71 -0.98 -0.11
C8 -1.04 -0.42 -1.42
C9 -1.39 -1.31 -2.45
C10 -1.71 -0.85 -3.72
C11 -1.67 0.51 -3.96
F12 -1.97 0.96 -5.19
C13 -1.35 1.42 -2.98
C14 -1.04 0.95 -1.71
H15 2.00 -1.29 4.03
H16 0.74 -0.60 5.21
H17 0.55 1.40 3.83
H18 2.50 1.79 2.34
H19 3.25 -0.14 1.20
H20 0.20 -1.02 1.78
H21 -1.10 -1.97 0.08
H22 -1.42 -2.37 -2.24
H23 -1.97 -1.53 -4.52
H24 -1.36 2.48 -3.20
H25 -0.82 1.66 -0.93